Calculated bond lengths and angles (gas phase, atoms numbered as in the SMILES, hydrogens last):

O=C([SiH3])/C=C\[C@H](O)CCl:

bond	length (Å)
O1=C2	1.230
C2-Si3	1.920
C2-C4	1.475
C4=C5	1.343
C5-C6	1.509
C6-O7	1.414
C6-C8	1.514
C8-Cl9	1.782

angle	value (degrees)
O1-C2-Si3	116.4
O1-C2-C4	122.4
Si3-C2-C4	121.2
C2-C4-C5	124.3
C4-C5-C6	125.2
C5-C6-O7	111.6
C5-C6-C8	111.6
O7-C6-C8	105.2
C6-C8-Cl9	110.4

FC(F)[C@H]1CCCO[C@H]2CCC[C@H](Cl)[C@]21F:

bond	length (Å)
F1-C2	1.369
C2-F3	1.357
C2-C4	1.523
C4-C5	1.534
C5-C6	1.526
C6-C7	1.525
C7-O8	1.417
O8-C9	1.418
C9-C10	1.518
C10-C11	1.521
C11-C12	1.523
C12-C13	1.526
C13-Cl14	1.792
C13-C15	1.530
C15-F16	1.402
C15-C4	1.535
C15-C9	1.547

angle	value (degrees)
F1-C2-F3	105.6
F1-C2-C4	107.7
F3-C2-C4	111.8
C2-C4-C5	110.1
C2-C4-C15	115.7
C5-C4-C15	116.9
C4-C5-C6	113.0
C5-C6-C7	113.1
C6-C7-O8	113.5
C7-O8-C9	115.8
O8-C9-C10	107.9
O8-C9-C15	108.1
C10-C9-C15	111.9
C9-C10-C11	110.0

FC(F)[C@H]1CCCO[C@H]2CCC[C@H](Cl)[C@@]21F:

bond	length (Å)
F1-C2	1.362
C2-F3	1.362
C2-C4	1.523
C4-C5	1.536
C5-C6	1.525
C6-C7	1.521
C7-O8	1.415
O8-C9	1.411
C9-C10	1.523
C10-C11	1.522
C11-C12	1.520
C12-C13	1.519
C13-Cl14	1.802
C13-C15	1.544
C15-F16	1.406
C15-C4	1.544
C15-C9	1.539

angle	value (degrees)
F1-C2-F3	105.7
F1-C2-C4	112.3
F3-C2-C4	109.3
C2-C4-C5	106.8
C2-C4-C15	110.6
C5-C4-C15	117.1
C4-C5-C6	113.8
C5-C6-C7	110.9
C6-C7-O8	112.1
C7-O8-C9	113.9
O8-C9-C10	107.0
O8-C9-C15	111.0
C10-C9-C15	111.0
C9-C10-C11	112.4

FC(F)[C@H]1CCCO[C@@H]2CCC[C@H](Cl)[C@]21F:

bond	length (Å)
F1-C2	1.360
C2-F3	1.368
C2-C4	1.514
C4-C5	1.539
C5-C6	1.527
C6-C7	1.518
C7-O8	1.421
O8-C9	1.411
C9-C10	1.515
C10-C11	1.521
C11-C12	1.522
C12-C13	1.528
C13-Cl14	1.793
C13-C15	1.536
C15-F16	1.397
C15-C4	1.539
C15-C9	1.544

angle	value (degrees)
F1-C2-F3	105.8
F1-C2-C4	111.2
F3-C2-C4	107.9
C2-C4-C5	110.0
C2-C4-C15	116.5
C5-C4-C15	115.5
C4-C5-C6	112.0
C5-C6-C7	114.4
C6-C7-O8	113.1
C7-O8-C9	113.3
O8-C9-C10	110.1
O8-C9-C15	111.7
C10-C9-C15	112.0
C9-C10-C11	108.8

CP(C)NC(=S)NO:

bond	length (Å)
C1-P2	1.827
P2-C3	1.825
P2-N4	1.718
N4-C5	1.370
C5=S6	1.670
C5-N7	1.336
N7-O8	1.383

angle	value (degrees)
C1-P2-C3	99.6
C1-P2-N4	101.0
C3-P2-N4	99.4
P2-N4-C5	126.1
N4-C5-S6	122.5
N4-C5-N7	116.4
S6-C5-N7	121.1
C5-N7-O8	119.7